Isomers (computed, isolated molecules, 298.15 K, from a machine-learned potential, ±0.3 kcal/mol)

C11H21N3O3SSi

isomer: ΔH relative to the lowest isomer listed (kcal/mol)
- C[Si](C)(C)[C@H]1C[C@@H](Oc2nnns2)C[C@H](O)[C@H](O)C1: 0.0
- C[Si](C)(C)[C@H]1C[C@H](Oc2nnns2)C[C@H](O)[C@H](O)C1: 1.6
- C[Si](C)(C)[C@H]1C[C@H](Oc2nnns2)C[C@@H](O)[C@H](O)C1: 2.2
- C[Si](C)(C)[C@H]1C[C@H](Oc2nnns2)C[C@@H](O)[C@@H](O)C1: 2.2

C8H15N3O2S

- NC[C@]12CCCN[C@H]1CS[C@@H]2[N+](=O)[O-]: 0.0
- NC[C@]12CCCN[C@H]1CS[C@H]2[N+](=O)[O-]: 1.3
- NC[C@]12CCCN[C@@H]1CS[C@H]2[N+](=O)[O-]: 1.7
- NC[C@]12CCCN[C@@H]1CS[C@@H]2[N+](=O)[O-]: 4.7

C19H24N2O3

- CCO[C@H]1CCc2ccc(/C=C(\c3onnc3O)C(C)C)cc2C1: 0.0
- CCO[C@H]1CCc2ccc(/C=C(/c3onnc3O)C(C)C)cc2C1: 1.7